Calculated reaction thermochemistry (isolated molecules, 298.15 K, ±0.03 eV):

{"reaction": "C#CC1CCN(S)C(=O)C1 + hydrogen ([H][H]) ⇌ C=CC1CCN(S)C(=O)C1", "reaction_enthalpy_ev": -1.776}
{"reaction": "C#CC1CCN(S)C(=O)C1 + methane (C) ⇌ acetylene (C#C) + CC1CCN(S)C(=O)C1", "reaction_enthalpy_ev": 0.234}
{"reaction": "C#CC1CCN(S)C(=O)C1 + chlorine (ClCl) ⇌ C#CC1CCN(S)C(=O)C1Cl + hydrogen chloride (Cl)", "reaction_enthalpy_ev": -1.097}
{"reaction": "C#CC1CCN(S)C(=O)C1 + chlorine (ClCl) ⇌ C#CC1(Cl)CCN(S)C(=O)C1 + hydrogen chloride (Cl)", "reaction_enthalpy_ev": -1.230}
{"reaction": "C#CC1CCN(SC)C(=O)C1 + hydrogen ([H][H]) ⇌ C=CC1CCN(SC)C(=O)C1", "reaction_enthalpy_ev": -1.761}
{"reaction": "C#CC1CCN(SC)C(=O)C1 + chlorine (ClCl) ⇌ C#CC1CCN(SC)C(=O)C1Cl + hydrogen chloride (Cl)", "reaction_enthalpy_ev": -1.133}
{"reaction": "C#CC1CCN(SC)C(=O)C1 + chlorine (ClCl) ⇌ C#CC1(Cl)CCN(SC)C(=O)C1 + hydrogen chloride (Cl)", "reaction_enthalpy_ev": -1.239}
{"reaction": "C#CC1CCN(SC)C(=O)C1 + methane (C) ⇌ acetylene (C#C) + CSN1CCC(C)CC1=O", "reaction_enthalpy_ev": 0.252}
{"reaction": "C#CN1CCC(C(=O)O)CC1=O + chlorine (ClCl) ⇌ C#CN1C(=O)CC(C(=O)O)CC1Cl + hydrogen chloride (Cl)", "reaction_enthalpy_ev": -1.328}
{"reaction": "C#CN1CCC(C(=O)O)CC1=O + methylamine (CN) ⇌ C#CN1CCC(C(=O)NC)CC1=O + water (O)", "reaction_enthalpy_ev": -0.316}
{"reaction": "C#CN1CCC(C(=O)O)CC1=O ⇌ C#CN1CCCCC1=O + carbon dioxide (O=C=O)", "reaction_enthalpy_ev": -0.290}
{"reaction": "C#CN1CCC(C(=O)O)CC1=O + methane (C) ⇌ C#CN1CCC(C)CC1=O + formic acid (O=CO)", "reaction_enthalpy_ev": 0.321}
{"reaction": "C#CN1CCC(C(=O)OC)CC1=O + methane (C) ⇌ C#CN1CCC(C)CC1=O + methyl formate (COC=O)", "reaction_enthalpy_ev": 0.330}
{"reaction": "C#CN1CCC(C(=O)OC)CC1=O + water (O) ⇌ C#CN1CCC(C(=O)O)CC1=O + methanol (CO)", "reaction_enthalpy_ev": 0.228}
{"reaction": "C#CN1CCC(C(=O)OC)CC1=O + chlorine (ClCl) ⇌ C#CN1CCC(C(=O)OC)C(Cl)C1=O + hydrogen chloride (Cl)", "reaction_enthalpy_ev": -1.113}
{"reaction": "C#CN1CCC(C(=O)OC)CC1=O + hydrogen ([H][H]) ⇌ C=CN1CCC(C(=O)OC)CC1=O", "reaction_enthalpy_ev": -2.213}
{"reaction": "C#CN1CCC(C(C)(C)C)CC1=O + methane (C) ⇌ C#CN1CCC(C)CC1=O + isobutane (CC(C)C)", "reaction_enthalpy_ev": 0.112}
{"reaction": "C#CN1CCC(C(C)(C)C)CC1=O + methane (C) ⇌ C#CN1CCC(C(C)C)CC1=O + ethane (CC)", "reaction_enthalpy_ev": 0.178}
{"reaction": "C#CN1CCC(C(C)(C)C)CC1=O + chlorine (ClCl) ⇌ C#CN1CCC(C(C)(C)C)C(Cl)C1=O + hydrogen chloride (Cl)", "reaction_enthalpy_ev": -1.094}
{"reaction": "C#CN1CCC(C(C)(C)C)CC1=O + chlorine (ClCl) ⇌ C#CN1CC(Cl)C(C(C)(C)C)CC1=O + hydrogen chloride (Cl)", "reaction_enthalpy_ev": -1.218}
{"reaction": "C#CN1CCC(C(C)=O)CC1=O + methylamine (CN) ⇌ C#CN1CCC(C(C)=NC)CC1=O + water (O)", "reaction_enthalpy_ev": -0.060}
{"reaction": "C#CN1CCC(C(C)=O)CC1=O + hydrogen ([H][H]) ⇌ C#CN1CCC(C(C)O)CC1=O", "reaction_enthalpy_ev": -0.650}
{"reaction": "C#CN1CCC(C(C)=O)CC1=O + hydrogen cyanide (C#N) ⇌ C#CN1CCC(C(C)(O)C#N)CC1=O", "reaction_enthalpy_ev": -0.486}
{"reaction": "C#CN1CCC(C(C)=O)CC1=O + chlorine (ClCl) ⇌ C#CN1CCC(C(=O)CCl)CC1=O + hydrogen chloride (Cl)", "reaction_enthalpy_ev": -1.080}
{"reaction": "C#CN1CCC(C(F)(F)F)CC1=O + chlorine (ClCl) ⇌ C#CN1CCC(Cl)(C(F)(F)F)CC1=O + hydrogen chloride (Cl)", "reaction_enthalpy_ev": -1.159}
{"reaction": "C#CN1CCC(C(F)(F)F)CC1=O + chlorine (ClCl) ⇌ C#CN1CCC(C(F)(F)F)C(Cl)C1=O + hydrogen chloride (Cl)", "reaction_enthalpy_ev": -1.015}
{"reaction": "C#CN1CCC(C(F)(F)F)CC1=O + methane (C) ⇌ C#CN1CCC(C)CC1=O + fluoroform (FC(F)F)", "reaction_enthalpy_ev": 0.327}
{"reaction": "C#CN1CCC(C(F)(F)F)CC1=O + hydrogen ([H][H]) ⇌ C=CN1CCC(C(F)(F)F)CC1=O", "reaction_enthalpy_ev": -2.221}
{"reaction": "C#CN1CCC(C)CC1=O + chlorine (ClCl) ⇌ C#CN1CCC(C)(Cl)CC1=O + hydrogen chloride (Cl)", "reaction_enthalpy_ev": -1.402}
{"reaction": "C#CN1CCC(C)CC1=O + chlorine (ClCl) ⇌ C#CN1CC(Cl)C(C)CC1=O + hydrogen chloride (Cl)", "reaction_enthalpy_ev": -1.278}
{"reaction": "C#CN1CCC(C)CC1=O + hydrogen ([H][H]) ⇌ C=CN1CCC(C)CC1=O", "reaction_enthalpy_ev": -2.206}
{"reaction": "C#CN1CCC(C2CC2)CC1=O + chlorine (ClCl) ⇌ C#CN1CCC(C2CC2)C(Cl)C1=O + hydrogen chloride (Cl)", "reaction_enthalpy_ev": -1.146}
{"reaction": "C#CN1CCC(C2CC2)CC1=O + hydrogen ([H][H]) ⇌ C#CN1CCC(CCC)CC1=O", "reaction_enthalpy_ev": -1.538}
{"reaction": "C#CN1CCC(C2CC2)CC1=O + hydrogen ([H][H]) ⇌ C=CN1CCC(C2CC2)CC1=O", "reaction_enthalpy_ev": -2.204}
{"reaction": "C#CN1CCC(C2CC2)CC1=O + hydrogen ([H][H]) ⇌ C#CN1CCC(C(C)C)CC1=O", "reaction_enthalpy_ev": -1.565}
{"reaction": "C#CN1CCC(C=C)CC1=O + bromine (BrBr) ⇌ C#CN1CCC(C(Br)CBr)CC1=O", "reaction_enthalpy_ev": -1.265}
{"reaction": "C#CN1CCC(C=C)CC1=O + hydrogen bromide (Br) ⇌ C#CN1CCC(CCBr)CC1=O", "reaction_enthalpy_ev": -0.706}
{"reaction": "C#CN1CCC(C=C)CC1=O + methane (C) ⇌ C#CN1CCC(C)CC1=O + ethylene (C=C)", "reaction_enthalpy_ev": 0.189}
{"reaction": "C#CN1CCC(C=C)CC1=O + hydrogen ([H][H]) ⇌ C#CN1CCC(CC)CC1=O", "reaction_enthalpy_ev": -1.318}
{"reaction": "C#CN1CCC(CC)CC1=O + methane (C) ⇌ C#CN1CCC(C)CC1=O + ethane (CC)", "reaction_enthalpy_ev": 0.099}
{"reaction": "C#CN1CCC(CC)CC1=O + hydrogen ([H][H]) ⇌ C=CN1CCC(CC)CC1=O", "reaction_enthalpy_ev": -2.207}
{"reaction": "C#CN1CCC(CC)CC1=O + chlorine (ClCl) ⇌ C#CN1CCC(CCCl)CC1=O + hydrogen chloride (Cl)", "reaction_enthalpy_ev": -1.238}
{"reaction": "C#CN1CCC(CC)CC1=O + chlorine (ClCl) ⇌ C#CN1CCC(C(C)Cl)CC1=O + hydrogen chloride (Cl)", "reaction_enthalpy_ev": -1.349}
{"reaction": "C#CN1CCC(CN)CC1=O + methane (C) ⇌ C#CN1CCC(C)CC1=O + methylamine (CN)", "reaction_enthalpy_ev": 0.204}
{"reaction": "C#CN1CCC(CN)CC1=O + chlorine (ClCl) ⇌ C#CN1CCC(Cl)(CN)CC1=O + hydrogen chloride (Cl)", "reaction_enthalpy_ev": -1.429}
{"reaction": "C#CN1CCC(CN)CC1=O + hydrogen ([H][H]) ⇌ C=CN1CCC(CN)CC1=O", "reaction_enthalpy_ev": -2.203}
{"reaction": "C#CN1CCC(CN)CC1=O + chlorine (ClCl) ⇌ C#CN1CC(Cl)C(CN)CC1=O + hydrogen chloride (Cl)", "reaction_enthalpy_ev": -1.310}